**Enthalpies of isomers (computed, isolated molecules, 298.15 K)**

C7H12S (±1.5 kJ/mol):

isomer                  relative enthalpy (kJ/mol)
CC(C)CC#CCS             172.8
CC(C)C=C=CCS            169.4
C=CCCSCC=C              147.8
CS[C@@H]1C=CCCC1        57.3
C1C[C@@H]2CSC[C@@H]2C1  1.5
C1C[C@@H]2CCS[C@@H]2C1  0.0

C13H12N2OS2 (±1.2 kJ/mol):

isomer                                 relative enthalpy (kJ/mol)
O=C(Nc1cccc2cccnc12)[C@@H]1SC[C@@H]1S  0.5
O=C(Nc1cccc2cccnc12)[C@@H]1SC[C@H]1S   0.0

C3H4ClNO (±0.7 kJ/mol):

isomer         relative enthalpy (kJ/mol)
NC(=O)/C=C\Cl  7.5
NC(=O)/C=C/Cl  0.0

C8H10N2O3 (±1 kJ/mol):

isomer                 relative enthalpy (kJ/mol)
CCO/N=C\c1ccoc1/C=N\O  17.0
CCO/N=C/c1ccoc1/C=N\O  10.2
CCO/N=C\c1ccoc1/C=N/O  4.1
CCO/N=C/c1ccoc1/C=N/O  0.0

C4H2ClNO2S (±1.7 kJ/mol):

isomer                   relative enthalpy (kJ/mol)
O=[N+]([O-])c1cscc1Cl    340.6
O=[N+]([O-])c1ccc(Cl)s1  339.9
O=C(O)c1csc(Cl)n1        0.6
O=C(O)c1nc(Cl)cs1        0.0

C10H9F (±2 kJ/mol):

isomer                 relative enthalpy (kJ/mol)
C#CCc1cccc(CF)c1       15.6
C#CC[C@@H](F)c1ccccc1  1.7
C#CCCc1cccc(F)c1       0.0

C5H10N4O5S (±1 kJ/mol):

isomer                                     relative enthalpy (kJ/mol)
C/C(=N/O)N(OC=O)[C@@H]1N[C@@H]1S(N)(=O)=O  25.4
C/C(=N/O)N(OC=O)[C@@H]1N[C@H]1S(N)(=O)=O   14.6
C/C(=N\O)N(OC=O)[C@@H]1N[C@H]1S(N)(=O)=O   7.5
C/C(=N\O)N(OC=O)[C@@H]1N[C@@H]1S(N)(=O)=O  0.0

C12H25N3O3S4 (±1.3 kJ/mol):

isomer                                                     relative enthalpy (kJ/mol)
CN[C@@H]([C@@H]1CCCCS1)[C@@H](O)S[C@]1(S(N)(=O)=O)CCSCN1   13.9
CN[C@@H]([C@@H]1CCCCS1)[C@@H](O)S[C@@]1(S(N)(=O)=O)CCSCN1  5.4
CN[C@@H]([C@H](O)S[C@@]1(S(N)(=O)=O)CCSCN1)[C@@H]1CCCCS1   0.0